# Conformers, calculated (gas phase, atoms numbered as in the SMILES, hydrogens last, ±0.4 kJ/mol)

## CS(=O)(=O)[C@@H]1C=C[C@@H](CF)C=C1

| conformer | shape | energy above the lowest (kJ/mol) |
| --- | --- | --- |
| 1 | C1-S2-C5-C6 65°; C7-C8-C9-F10 -173° | 0.00 |
| 2 | C1-S2-C5-C6 64°; C7-C8-C9-F10 63° | 3.26 |
| 3 | C1-S2-C5-C6 -58°; C7-C8-C9-F10 -61° | 9.84 |

## CCO[C@]12OCOC[C@@H]1O[C@H](C(F)(F)F)S2

| conformer | shape | energy above the lowest (kJ/mol) |
| --- | --- | --- |
| 1 | C1-C2-O3-C4 -178°; C2-O3-C4-O5 -64°; O10-C11-C12-F13 58°; O3 on C4 axial; S16 on C4 equatorial; O10 on C9 equatorial | 0.00 |
| 2 | C1-C2-O3-C4 180°; C2-O3-C4-O5 -178°; O10-C11-C12-F13 -58°; O3 on C4 axial; S16 on C4 equatorial; O10 on C9 equatorial | 17.27 |
| 3 | C1-C2-O3-C4 -172°; C2-O3-C4-O5 -57°; O10-C11-C12-F13 58° | 21.67 |
| 4 | C1-C2-O3-C4 -98°; C2-O3-C4-O5 -167°; O10-C11-C12-F13 -57°; O3 on C4 axial; S16 on C4 equatorial; O10 on C9 equatorial | 25.05 |

## CCO[C@]12OCOC[C@@H]1O[C@@H](C(F)(F)F)S2

| conformer | shape | energy above the lowest (kJ/mol) |
| --- | --- | --- |
| 1 | C1-C2-O3-C4 -174°; C2-O3-C4-O5 -59°; O10-C11-C12-F13 56°; O3 on C4 axial; S16 on C4 equatorial; O10 on C9 equatorial | 0.00 |
| 2 | C1-C2-O3-C4 67°; C2-O3-C4-O5 -77°; O10-C11-C12-F13 -63°; O3 on C4 axial; S16 on C4 equatorial; O10 on C9 equatorial | 9.06 |
| 3 | C1-C2-O3-C4 170°; C2-O3-C4-O5 -178°; O10-C11-C12-F13 57°; O3 on C4 axial; S16 on C4 equatorial; O10 on C9 equatorial | 14.23 |

## CS(=O)(=O)[C@H]1CC[C@H](S(N)(=O)=O)C1

| conformer | shape | energy above the lowest (kJ/mol) |
| --- | --- | --- |
| 1 | C1-S2-C5-C6 68°; C7-C8-S9-N10 177°; C8-S9-N10-H23 119° | 0.00 |
| 2 | C1-S2-C5-C6 171°; C7-C8-S9-N10 65°; C8-S9-N10-H23 -121° | 1.46 |
| 3 | C1-S2-C5-C6 67°; C7-C8-S9-N10 66°; C8-S9-N10-H23 -121° | 2.20 |
| 4 | C1-S2-C5-C6 63°; C7-C8-S9-N10 -179°; C8-S9-N10-H23 121° | 2.71 |
| 5 | C1-S2-C5-C6 173°; C7-C8-S9-N10 -179°; C8-S9-N10-H23 -111° | 3.46 |